**Reaction enthalpies from bond strengths, calculated (isolated molecules, 298.15 K, bond dissociation enthalpies in kJ/mol, machine-learned potential, ±2 kJ/mol)**

Cn1ccc(C(=O)O)n1 + Cl -> CCl + O=C(O)c1cc[nH]n1
Broken: C-N in Cn1ccc(C(=O)O)n1 409, Cl-H in Cl 431
Formed: C-Cl in CCl 350, N-H in O=C(O)c1cc[nH]n1 466
ΔH = 840 - 816 = 24 kJ/mol

Cn1ccc(O)n1 + [H][H] -> Cn1cccn1 + O
Broken: C-O in Cn1ccc(O)n1 491, H-H in [H][H] 435
Formed: C-H in Cn1cccn1 491, O-H in O 496
ΔH = 926 - 987 = -61 kJ/mol

Cn1cnc(CO)c1 + S -> CS + OCc1c[nH]cn1
Broken: C-N in Cn1cnc(CO)c1 328, S-H in S 380
Formed: C-S in CS 311, N-H in OCc1c[nH]cn1 393
ΔH = 708 - 704 = 4 kJ/mol

Cn1cnnc1O + Cl -> Cn1c(O)nnc1Cl + [H][H]
Broken: C-H in Cn1cnnc1O 494, Cl-H in Cl 431
Formed: C-Cl in Cn1c(O)nnc1Cl 418, H-H in [H][H] 435
ΔH = 925 - 853 = 72 kJ/mol